## Computed enthalpies of isomers (gas phase, 298.15 K)

### C14H18O2 (±0.3 kcal/mol)

| isomer | ΔH relative to the lowest isomer listed (kcal/mol) |
| --- | --- |
| C=C[C@H](OC/C=C/COC)c1ccccc1 | 0.0 |
| C=C[C@H](OC/C=C\COC)c1ccccc1 | 1.8 |

### C12H9F2NO (±0.3 kcal/mol)

| isomer | ΔH relative to the lowest isomer listed (kcal/mol) |
| --- | --- |
| N#Cc1ccc(/C=C/C(=O)CC(F)F)cc1 | 0.0 |
| N#Cc1ccc(/C=C\C(=O)CC(F)F)cc1 | 3.9 |

### C11H12ClN (±0.2 kcal/mol)

| isomer | ΔH relative to the lowest isomer listed (kcal/mol) |
| --- | --- |
| C=C(C)[C@H]1N[C@@H]1c1ccc(Cl)cc1 | 0.0 |
| C=C(C)[C@H]1N[C@H]1c1ccc(Cl)cc1 | 1.3 |

### C9H9BrO4S (±0.7 kcal/mol)

| isomer | ΔH relative to the lowest isomer listed (kcal/mol) |
| --- | --- |
| CS(=O)(=O)c1cccc(C(=O)OCBr)c1 | 0.0 |
| CS(=O)(=O)COC(=O)c1cccc(Br)c1 | 1.5 |

### C13H13Cl (±0.6 kcal/mol)

| isomer | ΔH relative to the lowest isomer listed (kcal/mol) |
| --- | --- |
| C/C=C/C=C/C=C/c1ccc(Cl)cc1 | 0.0 |
| Clc1ccc(/C=C/C=C/C2CC2)cc1 | 13.4 |
| C=C(/C=C/C1CC1)c1ccc(Cl)cc1 | 14.8 |
| C=CC[C@H]1C=C(c2ccc(Cl)cc2)C1 | 16.8 |
| C=C(C)C=C=CCc1ccc(Cl)cc1 | 18.7 |
| Clc1ccc(C=C=CCC2CC2)cc1 | 28.3 |
| Clc1ccc(CC=C=CC2CC2)cc1 | 30.9 |
| C=C(C)[C@@H]1[C@H]2[C@H](c3ccc(Cl)cc3)[C@@H]12 | 33.9 |

### C4H6ClNO2 (±0.18 kcal/mol)

| isomer | ΔH relative to the lowest isomer listed (kcal/mol) |
| --- | --- |
| O=[N+]([O-])[C@H]1CC[C@@H]1Cl | 0.0 |
| O=[N+]([O-])[C@H]1CC[C@H]1Cl | 2.3 |